Computed reaction energies (gas phase, 298.15 K, ±2 kJ/mol)

reaction	type	ΔH (kJ/mol)	Gibbs energy of reaction (kJ/mol)
CN=C(C)OC(F)(F)F + C (methane) -> CC (ethane) + CN=COC(F)(F)F	exchange of groups with methane	30.0	24.6
CC(O)(S)C#N + C (methane) -> CC (ethane) + N#CC(O)S	exchange of groups with methane	31.8	26.9
CCc1cnnc(C)n1 + ClCl (chlorine) -> CCc1nc(C)nnc1Cl + Cl (hydrogen chloride)	chlorination of the aromatic ring	-122.4	-118.9
c1nncc2oncc12 + O[N+](=O)[O-] (nitric acid) -> O=[N+]([O-])c1nncc2cnoc12 + O (water)	nitration of the aromatic ring with nitric acid	-85.8	-80.5
CP(C)C(Cl)CN + ClCl (chlorine) -> CP(C)C(Cl)C(N)Cl + Cl (hydrogen chloride)	chlorination of a saturated carbon	-135.2	-132.0
C[SiH2]C + ClCl (chlorine) -> C[SiH2]CCl + Cl (hydrogen chloride)	chlorination of a saturated carbon	-103.2	-103.7
CC(=N)F + ClCl (chlorine) -> N=C(F)CCl + Cl (hydrogen chloride)	chlorination of a saturated carbon	-95.9	-93.6
c1cnc2conc2c1 + O[N+](=O)[O-] (nitric acid) -> O=[N+]([O-])c1ccnc2conc12 + O (water)	nitration of the aromatic ring with nitric acid	-94.8	-89.4
COCNC(=O)CF + C (methane) -> CF (fluoromethane) + COCNC(C)=O	exchange of groups with methane	18.3	10.1
C=C(C)CS(C)=O + C (methane) -> C=CC (propene) + CCS(C)=O	exchange of groups with methane	24.5	14.4
OCCC1CN1 + ClCl (chlorine) -> OCCC1NC1Cl + Cl (hydrogen chloride)	chlorination of a saturated carbon	-117.9	-116.3
COC(=O)CSCC#N + O (water) -> COC(=O)CSCC(N)=O	addition of water to the C≡N bond	-87.0	-37.2